**Bonds broken and formed, computed (gas phase, 298.15 K, bond dissociation enthalpies in kJ/mol, ±3 kJ/mol)**

O=C(O)CCC(=O)c1ccc(Cl)cc1 + chlorine, ClCl -> O=C(O)CCC(=O)c1ccc(Cl)cc1Cl + hydrogen chloride, Cl: ΔH -105.1 kJ/mol
  broken: C-H in O=C(O)CCC(=O)c1ccc(Cl)cc1 477.2, Cl-Cl in chlorine, ClCl 242.0
  formed: C-Cl in O=C(O)CCC(=O)c1ccc(Cl)cc1Cl 393.2, H-Cl in hydrogen chloride, Cl 431.1